Conformers of C/C(=C/c1cccs1)B(O)O, calculated (gas phase, atoms numbered as in the SMILES, hydrogens last, ±0.4 kJ/mol):

conformer: shape, ΔE (kJ/mol)
- 1: C2-C3-C4-C5 54°; C1-C2-B9-O10 6°; C2-B9-O10-H19 -178°; C2-B9-O11-H20 -4°, 0.0
- 2: C2-C3-C4-C5 -45°; C1-C2-B9-O10 161°; C2-B9-O10-H19 5°; C2-B9-O11-H20 -2°, 11.3
- 3: C2-C3-C4-C5 144°; C1-C2-B9-O10 -46°; C2-B9-O10-H19 -6°; C2-B9-O11-H20 7°, 16.4
- 4: C2-C3-C4-C5 145°; C1-C2-B9-O10 -58°; C2-B9-O10-H19 177°; C2-B9-O11-H20 180°, 25.4